# Calculated conformers (gas phase, atoms numbered as in the SMILES, hydrogens last, from a machine-learned potential, ±0.1 kcal/mol)

## CSc1cc(CCc2cnncn2)ns1

conformer: shape | energy above the lowest (kcal/mol)
- 1: C1-S2-C3-C4 -177°; C4-C5-C6-C7 141°; C5-C6-C7-C8 -63°; C6-C7-C8-C9 104° | 0.00
- 2: C1-S2-C3-C4 -176°; C4-C5-C6-C7 115°; C5-C6-C7-C8 -57°; C6-C7-C8-C9 101° | 0.09
- 3: C1-S2-C3-C4 -84°; C4-C5-C6-C7 99°; C5-C6-C7-C8 -52°; C6-C7-C8-C9 99° | 0.24
- 4: C1-S2-C3-C4 -64°; C4-C5-C6-C7 99°; C5-C6-C7-C8 -55°; C6-C7-C8-C9 94° | 0.27
- 5: C1-S2-C3-C4 -3°; C4-C5-C6-C7 124°; C5-C6-C7-C8 -60°; C6-C7-C8-C9 100° | 0.64

## CSc1cc(CN)c(C)cc1S(C)(=O)=O

- 1: C1-S2-C3-C4 96°; C4-C5-C6-N7 105°; C5-C6-N7-H22 179°; C10-C11-S12-C13 114° | 0.00
- 2: C1-S2-C3-C4 96°; C4-C5-C6-N7 -107°; C5-C6-N7-H22 -179°; C10-C11-S12-C13 115° | 0.06
- 3: C1-S2-C3-C4 95°; C4-C5-C6-N7 6°; C5-C6-N7-H22 -172°; C10-C11-S12-C13 115° | 0.25
- 4: C1-S2-C3-C4 95°; C4-C5-C6-N7 -93°; C5-C6-N7-H22 57°; C10-C11-S12-C13 116° | 0.69
- 5: C1-S2-C3-C4 95°; C4-C5-C6-N7 93°; C5-C6-N7-H22 -57°; C10-C11-S12-C13 115° | 0.70

## CSc1cc(CN)nc(/N=N/c2ccc(Cl)c(O)c2)c1NC(C)=O

- 1: C1-S2-C3-C4 6°; C4-C5-C6-N7 21°; C5-C6-N7-H31 75°; N8-C9-N10-N11 36°; N10-N11-C12-C13 170° | 0.00
- 2: C1-S2-C3-C4 7°; C4-C5-C6-N7 22°; C5-C6-N7-H31 -168°; N8-C9-N10-N11 31°; N10-N11-C12-C13 -23° | 0.24
- 3: C1-S2-C3-C4 66°; C4-C5-C6-N7 131°; C5-C6-N7-H31 53°; N8-C9-N10-N11 150°; N10-N11-C12-C13 176°; hydrogen bond N21-H···N11 2.09 Å | 0.62
- 4: C1-S2-C3-C4 6°; C4-C5-C6-N7 128°; C5-C6-N7-H31 50°; N8-C9-N10-N11 33°; N10-N11-C12-C13 168° | 0.72
- 5: C1-S2-C3-C4 -108°; C4-C5-C6-N7 -175°; C5-C6-N7-H31 -54°; N8-C9-N10-N11 36°; N10-N11-C12-C13 0° | 1.75